Calculated positions (Å), relaxed molecules. Atoms in the order of the SMILES, hydrogens last

## C[Si](C)(C)/C=C(/C1CC1)[C@H]1CO1

Double bond: C5=C6

atom x y z
C1 0.526 2.694 -0.366
Si2 -0.161 1.216 -1.274
C3 -1.804 1.720 -2.024
C4 0.952 0.688 -2.680
C5 -0.615 -0.204 -0.133
C6 0.088 -0.885 0.786
C7 -0.480 -1.937 1.674
C8 -1.947 -2.049 1.946
C9 -1.034 -1.538 3.024
C10 1.539 -0.686 1.032
C11 2.533 -1.219 0.091
O12 2.259 0.182 0.162
H13 1.499 2.484 0.075
H14 -0.153 3.007 0.428
H15 0.635 3.533 -1.056
H16 -1.681 2.562 -2.707
H17 -2.517 2.018 -1.254
H18 -2.249 0.898 -2.590
H19 1.954 0.449 -2.331
H20 0.543 -0.187 -3.189
H21 1.029 1.490 -3.418
H22 -1.654 -0.514 -0.220
H23 0.074 -2.870 1.672
H24 -2.603 -1.335 1.474
H25 -2.359 -3.040 2.058
H26 -0.826 -2.176 3.870
H27 -1.071 -0.480 3.238
H28 1.832 -0.611 2.074
H29 2.176 -1.701 -0.811
H30 3.514 -1.508 0.446

## CC(C)(C)[C@H]1C(=O)NC(=O)[C@@H]1c1ccccc1

Double bonds: C6=O7, C9=O10
Aromatic bonds: C12:C13, C12:C17, C13:C14, C14:C15, C15:C16, C16:C17

atom x y z
C1 2.080 -1.125 -0.014
C2 1.664 -0.198 1.128
C3 1.867 -0.945 2.447
C4 2.529 1.062 1.121
C5 0.167 0.161 0.956
C6 -0.325 1.167 1.991
O7 -0.318 1.067 3.192
N8 -0.816 2.268 1.311
C9 -0.776 2.165 -0.066
O10 -1.137 3.018 -0.835
C11 -0.196 0.796 -0.404
C12 -1.168 -0.004 -1.237
C13 -2.376 -0.441 -0.690
C14 -3.276 -1.166 -1.458
C15 -2.980 -1.465 -2.785
C16 -1.782 -1.030 -3.338
C17 -0.882 -0.301 -2.566
H18 3.110 -1.450 0.135
H19 1.445 -2.011 -0.045
H20 2.026 -0.638 -0.988
H21 1.269 -1.858 2.467
H22 2.916 -1.228 2.546
H23 1.585 -0.337 3.302
H24 2.285 1.712 1.962
H25 2.415 1.633 0.199
H26 3.581 0.787 1.209
H27 -0.407 -0.755 1.106
H28 -1.185 3.075 1.787
H29 0.694 0.987 -1.001
H30 -2.619 -0.211 0.340
H31 -4.209 -1.496 -1.023
H32 -3.681 -2.029 -3.383
H33 -1.545 -1.255 -4.368
H34 0.047 0.043 -3.001

## C=C(C)/C=C\C=C\Oc1ccccc1

Double bonds: C1=C2, C4=C5, C6=C7
Aromatic bonds: C9:C10, C9:C14, C10:C11, C11:C12, C12:C13, C13:C14

atom x y z
C1 3.798 2.338 -3.156
C2 2.794 1.684 -2.547
C3 2.113 0.539 -3.240
C4 2.403 2.115 -1.207
C5 1.430 1.673 -0.380
C6 0.446 0.627 -0.567
C7 -0.444 0.359 0.398
O8 -1.437 -0.555 0.198
C9 -1.986 -1.149 1.308
C10 -1.277 -1.345 2.487
C11 -1.907 -1.976 3.556
C12 -3.219 -2.417 3.447
C13 -3.909 -2.229 2.252
C14 -3.298 -1.593 1.181
H15 4.132 2.057 -4.145
H16 4.301 3.165 -2.673
H17 2.590 0.350 -4.199
H18 1.060 0.755 -3.419
H19 2.170 -0.372 -2.645
H20 3.006 2.930 -0.822
H21 1.364 2.178 0.577
H22 0.393 0.055 -1.478
H23 -0.467 0.881 1.347
H24 -0.246 -1.032 2.566
H25 -1.360 -2.128 4.476
H26 -3.700 -2.905 4.282
H27 -4.929 -2.570 2.156
H28 -3.817 -1.431 0.248

## C=C(C)CC(=O)O[C@H](C)C[S@](C)=O

Double bonds: C1=C2, C5=O6, S11=O13

atom x y z
C1 0.474 3.524 0.179
C2 -0.501 2.822 -0.398
C3 -0.733 2.813 -1.879
C4 -1.434 1.970 0.433
C5 -1.084 0.515 0.248
O6 -1.395 -0.152 -0.709
O7 -0.332 0.060 1.262
C8 0.140 -1.304 1.136
C9 0.517 -1.755 2.525
C10 1.319 -1.322 0.170
S11 1.581 -2.940 -0.610
C12 0.214 -2.866 -1.769
O13 1.238 -3.981 0.393
H14 1.149 4.127 -0.413
H15 0.617 3.516 1.250
H16 -0.710 1.796 -2.270
H17 0.016 3.411 -2.394
H18 -1.720 3.218 -2.111
H19 -1.354 2.232 1.484
H20 -2.463 2.103 0.097
H21 -0.679 -1.904 0.747
H22 0.892 -2.774 2.471
H23 1.291 -1.106 2.934
H24 -0.349 -1.722 3.182
H25 2.245 -1.084 0.693
H26 1.180 -0.610 -0.644
H27 -0.721 -2.662 -1.255
H28 0.417 -2.089 -2.506
H29 0.185 -3.840 -2.250

## COc1ccc([C@H]2COC(=O)[C@H]2Br)cc1

Double bond: C10=O11
Aromatic bonds: C3:C4, C3:C15, C4:C5, C5:C6, C6:C14, C14:C15

atom x y z
C1 3.795 0.588 2.410
O2 3.512 -0.304 1.349
C3 2.246 -0.298 0.861
C4 2.000 -1.168 -0.203
C5 0.740 -1.229 -0.766
C6 -0.308 -0.428 -0.298
C7 -1.646 -0.512 -0.974
C8 -2.884 -0.327 -0.100
O9 -3.955 -0.084 -1.028
C10 -3.470 0.375 -2.206
O11 -4.162 0.635 -3.141
C12 -1.953 0.462 -2.108
Br13 -1.525 2.311 -1.678
C14 -0.048 0.429 0.765
C15 1.216 0.499 1.350
H16 4.846 0.452 2.641
H17 3.618 1.622 2.112
H18 3.195 0.356 3.291
H19 2.809 -1.785 -0.566
H20 0.562 -1.913 -1.587
H21 -1.730 -1.501 -1.434
H22 -3.136 -1.212 0.475
H23 -2.800 0.533 0.562
H24 -1.471 0.252 -3.054
H25 -0.826 1.071 1.152
H26 1.377 1.178 2.173

## CP(C)c1ccc(B(O)O)[nH]1

Aromatic bonds: C4:C5, C4:N11, C5:C6, C6:C7, C7:N11

atom x y z
C1 -0.084 2.637 1.763
P2 0.242 2.198 0.009
C3 2.067 2.410 -0.006
C4 0.131 0.395 0.102
C5 0.720 -0.556 0.924
C6 0.251 -1.821 0.519
C7 -0.622 -1.637 -0.546
B8 -1.432 -2.632 -1.391
O9 -1.338 -3.965 -1.110
O10 -2.211 -2.101 -2.390
N11 -0.670 -0.284 -0.771
H12 0.571 2.096 2.446
H13 -1.119 2.405 2.007
H14 0.067 3.709 1.895
H15 2.545 1.863 0.806
H16 2.303 3.471 0.090
H17 2.464 2.055 -0.956
H18 1.409 -0.350 1.726
H19 0.507 -2.777 0.945
H20 -1.867 -4.537 -1.664
H21 -2.708 -2.733 -2.908
H22 -1.224 0.152 -1.488